Conformers of CCO[C@H]1CC[C@H](C)[C@H]1[C@H](C)N1CCC[C@H]1Cl, calculated (isolated molecules, atoms numbered as in the SMILES, hydrogens last, machine-learned potential, ±0.4 kJ/mol):

conformer,shape,energy above the lowest (kJ/mol)
1,C1-C2-O3-C4 179°; C2-O3-C4-C5 84°; C7-C9-C10-C11 -60°; C9-C10-N12-C13 77°,0.00
2,C1-C2-O3-C4 -71°; C2-O3-C4-C5 107°; C7-C9-C10-C11 -61°; C9-C10-N12-C13 74°,7.02
3,C1-C2-O3-C4 83°; C2-O3-C4-C5 81°; C7-C9-C10-C11 167°; C9-C10-N12-C13 88°,16.73
4,C1-C2-O3-C4 -173°; C2-O3-C4-C5 -47°; C7-C9-C10-C11 -54°; C9-C10-N12-C13 81°,17.09
5,C1-C2-O3-C4 178°; C2-O3-C4-C5 76°; C7-C9-C10-C11 -162°; C9-C10-N12-C13 -179°,19.59